Computed effects of one substituent (isolated molecules, 298.15 K, ±2 kJ/mol):

Bond dissociation enthalpy

{"substituent": "trimethylsilyl", "molecule": "C[Si](C)(C)CNC(=O)CN", "product": "C[Si](C)(C)C[NH] + NC[C]=O", "bond_dissociation_enthalpy_kj_per_mol": 394}
{"substituent": "silyl", "molecule": "NCC(=O)NC[SiH3]", "product": "NC[C]=O + [NH]C[SiH3]", "bond_dissociation_enthalpy_kj_per_mol": 394}
{"substituent": "aminomethyl", "molecule": "NCCNC(=O)CN", "product": "[NH]CCN + NC[C]=O", "bond_dissociation_enthalpy_kj_per_mol": 408}
{"substituent": "methyl", "molecule": "CCNC(=O)CN", "product": "CC[NH] + NC[C]=O", "bond_dissociation_enthalpy_kj_per_mol": 408}
{"substituent": "cyclopropyl", "molecule": "NCC(=O)NCC1CC1", "product": "NC[C]=O + [NH]CC1CC1", "bond_dissociation_enthalpy_kj_per_mol": 409}
{"substituent": "methylthio", "molecule": "CSCNC(=O)CN", "product": "CSC[NH] + NC[C]=O", "bond_dissociation_enthalpy_kj_per_mol": 409}
{"substituent": "4-pyridyl", "molecule": "NCC(=O)NCc1ccncc1", "product": "NC[C]=O + [NH]Cc1ccncc1", "bond_dissociation_enthalpy_kj_per_mol": 409}
{"substituent": "methylsulfinyl", "molecule": "CS(=O)CNC(=O)CN", "product": "CS(=O)C[NH] + NC[C]=O", "bond_dissociation_enthalpy_kj_per_mol": 410}
{"substituent": "acetyl", "molecule": "CC(=O)CNC(=O)CN", "product": "CC(=O)C[NH] + NC[C]=O", "bond_dissociation_enthalpy_kj_per_mol": 410}
{"substituent": "cyano", "molecule": "N#CCNC(=O)CN", "product": "N#CC[NH] + NC[C]=O", "bond_dissociation_enthalpy_kj_per_mol": 411}
{"substituent": "phenyl", "molecule": "NCC(=O)NCc1ccccc1", "product": "NC[C]=O + [NH]Cc1ccccc1", "bond_dissociation_enthalpy_kj_per_mol": 411}
{"substituent": "allyl", "molecule": "C=CCCNC(=O)CN", "product": "C=CCC[NH] + NC[C]=O", "bond_dissociation_enthalpy_kj_per_mol": 411}
{"substituent": "4-fluorophenyl", "molecule": "NCC(=O)NCc1ccc(F)cc1", "product": "NC[C]=O + [NH]Cc1ccc(F)cc1", "bond_dissociation_enthalpy_kj_per_mol": 411}
{"substituent": "oxiranyl", "molecule": "NCC(=O)NCC1CO1", "product": "NC[C]=O + [NH]CC1CO1", "bond_dissociation_enthalpy_kj_per_mol": 412}
{"substituent": "4-methoxyphenyl", "molecule": "COc1ccc(CNC(=O)CN)cc1", "product": "COc1ccc(C[NH])cc1 + NC[C]=O", "bond_dissociation_enthalpy_kj_per_mol": 412}
{"substituent": "chloromethyl", "molecule": "NCC(=O)NCCCl", "product": "NC[C]=O + [NH]CCCl", "bond_dissociation_enthalpy_kj_per_mol": 413}
{"substituent": "fluoromethyl", "molecule": "NCC(=O)NCCF", "product": "NC[C]=O + [NH]CCF", "bond_dissociation_enthalpy_kj_per_mol": 413}
{"substituent": "trifluoromethyl", "molecule": "NCC(=O)NCC(F)(F)F", "product": "NC[C]=O + [NH]CC(F)(F)F", "bond_dissociation_enthalpy_kj_per_mol": 413}
{"substituent": "dihydroxyboryl", "molecule": "NCC(=O)NCB(O)O", "product": "NC[C]=O + [NH]CB(O)O", "bond_dissociation_enthalpy_kj_per_mol": 417}
{"substituent": "acetamido", "molecule": "CC(=O)NCNC(=O)CN", "product": "CC(=O)NC[NH] + NC[C]=O", "bond_dissociation_enthalpy_kj_per_mol": 417}

{"substituent": "dimethylamino", "molecule": "CSCNC(=O)OCN(C)C", "product": "CSC[NH] + CN(C)CO[C]=O", "bond_dissociation_enthalpy_kj_per_mol": 420}
{"substituent": "amino", "molecule": "CSCNC(=O)OCN", "product": "CSC[NH] + NCO[C]=O", "bond_dissociation_enthalpy_kj_per_mol": 421}
{"substituent": "methoxy", "molecule": "COCOC(=O)NCSC", "product": "COCO[C]=O + CSC[NH]", "bond_dissociation_enthalpy_kj_per_mol": 423}
{"substituent": "ethyl", "molecule": "CCCOC(=O)NCSC", "product": "CCCO[C]=O + CSC[NH]", "bond_dissociation_enthalpy_kj_per_mol": 425}
{"substituent": "tert-butyl", "molecule": "CSCNC(=O)OCC(C)(C)C", "product": "CSC[NH] + CC(C)(C)CO[C]=O", "bond_dissociation_enthalpy_kj_per_mol": 425}
{"substituent": "vinyl", "molecule": "C=CCOC(=O)NCSC", "product": "C=CCO[C]=O + CSC[NH]", "bond_dissociation_enthalpy_kj_per_mol": 425}
{"substituent": "isopropyl", "molecule": "CSCNC(=O)OCC(C)C", "product": "CSC[NH] + CC(C)CO[C]=O", "bond_dissociation_enthalpy_kj_per_mol": 426}
{"substituent": "ethynyl", "molecule": "C#CCOC(=O)NCSC", "product": "C#CCO[C]=O + CSC[NH]", "bond_dissociation_enthalpy_kj_per_mol": 428}
{"substituent": "phenyl", "molecule": "CSCNC(=O)OCc1ccccc1", "product": "CSC[NH] + O=[C]OCc1ccccc1", "bond_dissociation_enthalpy_kj_per_mol": 429}
{"substituent": "acetoxy", "molecule": "CSCNC(=O)OCOC(C)=O", "product": "CSC[NH] + CC(=O)OCO[C]=O", "bond_dissociation_enthalpy_kj_per_mol": 430}
{"substituent": "benzyl", "molecule": "CSCNC(=O)OCCc1ccccc1", "product": "CSC[NH] + O=[C]OCCc1ccccc1", "bond_dissociation_enthalpy_kj_per_mol": 431}
{"substituent": "hydroxymethyl", "molecule": "CSCNC(=O)OCCO", "product": "CSC[NH] + O=[C]OCCO", "bond_dissociation_enthalpy_kj_per_mol": 431}
{"substituent": "carbamoyl", "molecule": "CSCNC(=O)OCC(N)=O", "product": "CSC[NH] + NC(=O)CO[C]=O", "bond_dissociation_enthalpy_kj_per_mol": 431}
{"substituent": "acetamido", "molecule": "CSCNC(=O)OCNC(C)=O", "product": "CSC[NH] + CC(=O)NCO[C]=O", "bond_dissociation_enthalpy_kj_per_mol": 432}
{"substituent": "chloro", "molecule": "CSCNC(=O)OCCl", "product": "CSC[NH] + O=[C]OCCl", "bond_dissociation_enthalpy_kj_per_mol": 434}
{"substituent": "bromo", "molecule": "CSCNC(=O)OCBr", "product": "CSC[NH] + O=[C]OCBr", "bond_dissociation_enthalpy_kj_per_mol": 436}
{"substituent": "methoxycarbonyl", "molecule": "COC(=O)COC(=O)NCSC", "product": "COC(=O)CO[C]=O + CSC[NH]", "bond_dissociation_enthalpy_kj_per_mol": 439}
{"substituent": "carboxy", "molecule": "CSCNC(=O)OCC(=O)O", "product": "CSC[NH] + O=[C]OCC(=O)O", "bond_dissociation_enthalpy_kj_per_mol": 439}
{"substituent": "methylsulfonyl", "molecule": "CSCNC(=O)OCS(C)(=O)=O", "product": "CSC[NH] + CS(=O)(=O)CO[C]=O", "bond_dissociation_enthalpy_kj_per_mol": 440}
{"substituent": "nitro", "molecule": "CSCNC(=O)OC[N+](=O)[O-]", "product": "CSC[NH] + O=[C]OC[N+](=O)[O-]", "bond_dissociation_enthalpy_kj_per_mol": 449}

Proton affinity

{"substituent": "trifluoromethyl", "molecule": "O=Cc1cc(C(F)(F)F)n[nH]1", "product": "O=Cc1cc(C(F)(F)F)[nH+][nH]1", "proton_affinity_kj_per_mol": 818}
{"substituent": "fluoro", "molecule": "O=Cc1cc(F)n[nH]1", "product": "O=Cc1cc(F)[nH+][nH]1", "proton_affinity_kj_per_mol": 830}
{"substituent": "methylsulfonyl", "molecule": "CS(=O)(=O)c1cc(C=O)[nH]n1", "product": "CS(=O)(=O)c1cc(C=O)[nH][nH+]1", "proton_affinity_kj_per_mol": 835}
{"substituent": "chloro", "molecule": "O=Cc1cc(Cl)n[nH]1", "product": "O=Cc1cc(Cl)[nH+][nH]1", "proton_affinity_kj_per_mol": 844}
{"substituent": "cyanomethyl", "molecule": "N#CCc1cc(C=O)[nH]n1", "product": "N#CCc1cc(C=O)[nH][nH+]1", "proton_affinity_kj_per_mol": 849}
{"substituent": "carbamoyl", "molecule": "NC(=O)c1cc(C=O)[nH]n1", "product": "NC(=O)c1cc(C=O)[nH][nH+]1", "proton_affinity_kj_per_mol": 853}
{"substituent": "H", "molecule": "O=Cc1ccn[nH]1", "product": "O=Cc1cc[nH+][nH]1", "proton_affinity_kj_per_mol": 863}
{"substituent": "hydroxy", "molecule": "O=Cc1cc(O)n[nH]1", "product": "O=Cc1cc(O)[nH+][nH]1", "proton_affinity_kj_per_mol": 863}
{"substituent": "methoxycarbonyl", "molecule": "COC(=O)c1cc(C=O)[nH]n1", "product": "COC(=O)c1cc(C=O)[nH][nH+]1", "proton_affinity_kj_per_mol": 866}
{"substituent": "methoxy", "molecule": "COc1cc(C=O)[nH]n1", "product": "COc1cc(C=O)[nH][nH+]1", "proton_affinity_kj_per_mol": 881}
{"substituent": "amino", "molecule": "Nc1cc(C=O)[nH]n1", "product": "Nc1cc(C=O)[nH][nH+]1", "proton_affinity_kj_per_mol": 893}
{"substituent": "hydroxymethyl", "molecule": "O=Cc1cc(CO)n[nH]1", "product": "O=Cc1cc(CO)[nH+][nH]1", "proton_affinity_kj_per_mol": 894}
{"substituent": "tert-butyl", "molecule": "CC(C)(C)c1cc(C=O)[nH]n1", "product": "CC(C)(C)c1cc(C=O)[nH][nH+]1", "proton_affinity_kj_per_mol": 895}
{"substituent": "4-methylphenyl", "molecule": "Cc1ccc(-c2cc(C=O)[nH]n2)cc1", "product": "Cc1ccc(-c2cc(C=O)[nH][nH+]2)cc1", "proton_affinity_kj_per_mol": 897}
{"substituent": "acetamido", "molecule": "CC(=O)Nc1cc(C=O)[nH]n1", "product": "CC(=O)Nc1cc(C=O)[nH][nH+]1", "proton_affinity_kj_per_mol": 904}
{"substituent": "benzyl", "molecule": "O=Cc1cc(Cc2ccccc2)n[nH]1", "product": "O=Cc1cc(Cc2ccccc2)[nH+][nH]1", "proton_affinity_kj_per_mol": 905}
{"substituent": "aminomethyl", "molecule": "NCc1cc(C=O)[nH]n1", "product": "NCc1cc(C=O)[nH][nH+]1", "proton_affinity_kj_per_mol": 909}